# Conformers, calculated (gas phase, atoms numbered as in the SMILES, hydrogens last, from a machine-learned potential, ±0.4 kJ/mol)

## C=C[C@@H](O/C=C/CC)C(C)C

conformer,shape,energy above the lowest (kJ/mol)
1,C1-C2-C3-O4 -4°; C2-C3-O4-C5 -83°; C3-O4-C5-C6 9°; C5-C6-C7-C8 115°; C2-C3-C9-C10 -66°,0.00
2,C1-C2-C3-O4 141°; C2-C3-O4-C5 -75°; C3-O4-C5-C6 1°; C5-C6-C7-C8 118°; C2-C3-C9-C10 69°,0.90
3,C1-C2-C3-O4 -9°; C2-C3-O4-C5 -80°; C3-O4-C5-C6 6°; C5-C6-C7-C8 -119°; C2-C3-C9-C10 63°,1.78
4,C1-C2-C3-O4 134°; C2-C3-O4-C5 -157°; C3-O4-C5-C6 1°; C5-C6-C7-C8 117°; C2-C3-C9-C10 73°,3.72
5,C1-C2-C3-O4 130°; C2-C3-O4-C5 -66°; C3-O4-C5-C6 162°; C5-C6-C7-C8 118°; C2-C3-C9-C10 -57°,3.79

## C=C[C@@H](O/C=C\CC)C(C)C

conformer,shape,energy above the lowest (kJ/mol)
1,C1-C2-C3-O4 120°; C2-C3-O4-C5 -71°; C3-O4-C5-C6 171°; C5-C6-C7-C8 -120°; C2-C3-C9-C10 58°,0.00
2,C1-C2-C3-O4 122°; C2-C3-O4-C5 -71°; C3-O4-C5-C6 -174°; C5-C6-C7-C8 -115°; C2-C3-C9-C10 -178°,0.09
3,C1-C2-C3-O4 120°; C2-C3-O4-C5 -72°; C3-O4-C5-C6 -166°; C5-C6-C7-C8 101°; C2-C3-C9-C10 -178°,0.38
4,C1-C2-C3-O4 130°; C2-C3-O4-C5 -70°; C3-O4-C5-C6 -177°; C5-C6-C7-C8 115°; C2-C3-C9-C10 -61°,1.96
5,C1-C2-C3-O4 130°; C2-C3-O4-C5 -69°; C3-O4-C5-C6 -179°; C5-C6-C7-C8 -116°; C2-C3-C9-C10 174°,2.02

## CCc1nc(N(C)CCc2ncncc2S(C)(=O)=O)[nH]c1OC

conformer,shape,energy above the lowest (kJ/mol)
1,C1-C2-C3-N4 60°; N4-C5-N6-C7 166°; C5-N6-C8-C9 79°; N6-C8-C9-C10 -60°; C8-C9-C10-N11 92°,0.00
2,C1-C2-C3-N4 -90°; N4-C5-N6-C7 166°; C5-N6-C8-C9 86°; N6-C8-C9-C10 -60°; C8-C9-C10-N11 91°,6.24
3,C1-C2-C3-N4 61°; N4-C5-N6-C7 -4°; C5-N6-C8-C9 -94°; N6-C8-C9-C10 -57°; C8-C9-C10-N11 -73°; hydrogen bond N20-H···O18 2.10 Å,9.02
4,C1-C2-C3-N4 155°; N4-C5-N6-C7 159°; C5-N6-C8-C9 72°; N6-C8-C9-C10 178°; C8-C9-C10-N11 -66°,14.48
5,C1-C2-C3-N4 64°; N4-C5-N6-C7 15°; C5-N6-C8-C9 -65°; N6-C8-C9-C10 170°; C8-C9-C10-N11 -77°,18.98

## OC(O)(CCl)c1ccc(F)cc1

conformer,shape,energy above the lowest (kJ/mol)
1,H13-O1-C2-O3 67°; O1-C2-O3-H14 56°; O1-C2-C4-Cl5 54°; O1-C2-C6-C7 25°,0.00
2,H13-O1-C2-O3 -73°; O1-C2-O3-H14 73°; O1-C2-C4-Cl5 -62°; O1-C2-C6-C7 152°,3.40
3,H13-O1-C2-O3 -64°; O1-C2-O3-H14 -61°; O1-C2-C4-Cl5 177°; O1-C2-C6-C7 38°,8.72
4,H13-O1-C2-O3 83°; O1-C2-O3-H14 -73°; O1-C2-C4-Cl5 65°; O1-C2-C6-C7 155°,17.16

## CN(C)[C@@H](NO)C(=O)O

conformer,shape,energy above the lowest (kJ/mol)
1,C1-N2-C4-N5 73°; N2-C4-N5-O6 85°; C4-N5-O6-H18 62°; N2-C4-C7-O8 -156°; C4-C7-O9-H19 -6°; hydrogen bond O6-H···O8 2.04 Å; hydrogen bond O9-H···N2 1.94 Å,0.00
2,C1-N2-C4-N5 155°; N2-C4-N5-O6 -171°; C4-N5-O6-H18 -104°; N2-C4-C7-O8 -107°; C4-C7-O9-H19 -178°,6.11
3,C1-N2-C4-N5 74°; N2-C4-N5-O6 70°; C4-N5-O6-H18 99°; N2-C4-C7-O8 -154°; C4-C7-O9-H19 -7°; hydrogen bond O9-H···N2 1.95 Å,8.26
4,C1-N2-C4-N5 163°; N2-C4-N5-O6 73°; C4-N5-O6-H18 -125°; N2-C4-C7-O8 159°; C4-C7-O9-H19 -1°; hydrogen bond O9-H···N2 2.01 Å,10.16
5,C1-N2-C4-N5 89°; N2-C4-N5-O6 -52°; C4-N5-O6-H18 -126°; N2-C4-C7-O8 -84°; C4-C7-O9-H19 -176°,11.31

## CC(=O)c1cc(OC[Si](C)(C)C)c(C)c(OC(F)(F)F)c1

conformer,shape,energy above the lowest (kJ/mol)
1,C1-C2-C4-C5 179°; C5-C6-O7-C8 0°; C6-O7-C8-Si9 -179°; O7-C8-Si9-C10 61°; C13-C15-O16-C17 99°,0.00
2,C1-C2-C4-C5 -180°; C5-C6-O7-C8 -1°; C6-O7-C8-Si9 -179°; O7-C8-Si9-C10 180°; C13-C15-O16-C17 -179°,4.09
3,C1-C2-C4-C5 179°; C5-C6-O7-C8 4°; C6-O7-C8-Si9 85°; O7-C8-Si9-C10 175°; C13-C15-O16-C17 99°,5.65
4,C1-C2-C4-C5 178°; C5-C6-O7-C8 1°; C6-O7-C8-Si9 87°; O7-C8-Si9-C10 180°; C13-C15-O16-C17 99°,5.70
5,C1-C2-C4-C5 0°; C5-C6-O7-C8 -1°; C6-O7-C8-Si9 -180°; O7-C8-Si9-C10 -180°; C13-C15-O16-C17 -179°,7.82